Reaction energies (calculated, gas phase, 298.15 K, ±1.7 to 4 kJ/mol)

reaction: heat of reaction (kJ/mol), Gibbs energy of reaction (kJ/mol)
bromoethane (CCBr) + C[SiH3] → [SiH3]CCBr + methane (C): 1, 5
bromomethane (CBr) + CC[SiH3] → [SiH3]CCBr + methane (C): -19, -15
[SiH3]CCC(Cl)Cl + hydrogen chloride (Cl) → [SiH3]CCCCl + chlorine (ClCl): 115, 113
[SiH3]C(Cl)CCCl + hydrogen chloride (Cl) → [SiH3]CCCCl + chlorine (ClCl): 119, 116
CC[SiH3] + toluene (Cc1ccccc1) → [SiH3]CCc1ccccc1 + methane (C): -13, -3
[SiH3]CCc1cccc(Cl)c1 + hydrogen chloride (Cl) → [SiH3]CCc1ccccc1 + chlorine (ClCl): 124, 122
ClC(CCCc1ccccc1)c1ccccc1 + hydrogen chloride (Cl) → c1ccc(CCCCc2ccccc2)cc1 + chlorine (ClCl): 128, 125
CCCCc1ccccc1 + toluene (Cc1ccccc1) → c1ccc(CCCCc2ccccc2)cc1 + methane (C): -14, 5
ethylbenzene (CCc1ccccc1) + toluene (Cc1ccccc1) → c1ccc(CCc2ccccc2)cc1 + methane (C): -16, 1
O=[N+]([O-])c1ccccc1CCc1ccccc1 + water (O) → c1ccc(CCc2ccccc2)cc1 + nitric acid (O[N+](=O)[O-]): 121, 115
ethylcyclopropane (CCC1CC1) + 2-methylfuran (Cc1ccco1) → c1coc(CCC2CC2)c1 + methane (C): -13, -3
ClC1CC1CCc1ccco1 + hydrogen chloride (Cl) → c1coc(CCC2CC2)c1 + chlorine (ClCl): 120, 117
2-ethylthiophene (CCc1cccs1) + Cc1ccncc1 → c1csc(CCc2ccncc2)c1 + methane (C): -15, -1
ClC(Cc1cccs1)c1ccncc1 + hydrogen chloride (Cl) → c1csc(CCc2ccncc2)c1 + chlorine (ClCl): 122, 119
C=CCC(CF)=NC → C#CCC(CF)=NC + hydrogen ([H][H]): 173, 135
C#CCC=NC + CCF → C#CCC(CF)=NC + methane (C): -7, 0